# Electron affinities of radicals, calculated (isolated molecules, 298.15 K, ±3 kJ/mol)

radical: anion; electron affinity (kJ/mol)
- CSCCC12[N]CCCC1(OCC1CCCC1)NCN2CO: CSCCC12[N-]CCCC1(OCC1CCCC1)NCN2CO; 192.4
- CSCCC12NCCCC1(OCC1CCCC1)[N]CN2CO: CSCCC12NCCCC1(OCC1CCCC1)[N-]CN2CO; 200.7
- CSCCC12NCCCC1(OCC1CCCC1)NCN2C[O]: CSCCC12NCCCC1(OCC1CCCC1)NCN2C[O-]; 240.8